**Heats of reaction (computed, gas phase, 298.15 K, ±0.8 kcal/mol)**

| reaction | heat of reaction (kcal/mol) |
| --- | --- |
| O=C1CCC(c2ccccc2)CC1C(F)(F)F + O[N+](=O)[O-] = O=C1CCC(c2ccc([N+](=O)[O-])cc2)CC1C(F)(F)F + O | -30.0 |
| O=C1CCC(c2ccccc2)CC1C(F)(F)F + ClCl = O=C1CCC(Cl)(c2ccccc2)CC1C(F)(F)F + Cl | -30.3 |
| O=C1CCC(c2ccccc2)CC1Cl + O = O=C1CCC(c2ccccc2)CC1O + Cl | 0.9 |
| O=C1CCC(c2ccccc2)CC1Cl + ClCl = O=C1CCC(c2ccccc2)CC1(Cl)Cl + Cl | -25.9 |
| O=C1CCC(c2ccccc2)CC1O + ClCl = O=C1CCC(c2ccccc2)C(Cl)C1O + Cl | -29.0 |
| O=C1CCC(c2ccccc2)CC1O + NO = ON=C1CCC(c2ccccc2)CC1O + O | -9.6 |